**Enthalpies of isomers (computed, isolated molecules, 298.15 K)**

C10H16O3S (±1 kJ/mol):

isomer                                 relative enthalpy (kJ/mol)
CS(=O)(=O)[C@@H]1C[C@H](C2CC2)CCC1=O   1
CS(=O)(=O)[C@@H]1C[C@@H](C2CC2)CCC1=O  0

C12H7N3O2 (±3 kJ/mol):

isomer                                    relative enthalpy (kJ/mol)
N#Cc1ccc([C@@H]2C(=O)NC(=O)[C@H]2C#N)cc1  14
N#Cc1ccc(-c2nccc(C(=O)O)n2)cc1            0

C14H20O3S2 (±1.2 kJ/mol):

isomer                                     relative enthalpy (kJ/mol)
CS[C@@]1(C)Cc2ccccc2[C@]1(CCO)S(C)(=O)=O   0
CS[C@@]1(C)Cc2ccccc2[C@@]1(CCO)S(C)(=O)=O  0

C10H16NO2P (±1 kJ/mol):

isomer                                relative enthalpy (kJ/mol)
CP(C)[C@@H]1C(=O)NC(=O)[C@@H]1C1CCC1  10
CP(C)[C@@H]1C(=O)NC(=O)[C@H]1C1CCC1   0

C3H5F2N (±0.7 kJ/mol):

isomer     relative enthalpy (kJ/mol)
FC/C=N\CF  11
FC/C=N/CF  0

C5H10OS (±0.7 kJ/mol):

isomer                 relative enthalpy (kJ/mol)
C[C@@H]1CO[C@@H](C)S1  1
C[C@@H]1CO[C@H](C)S1   0

C12H14O3 (±3 kJ/mol):

isomer                           relative enthalpy (kJ/mol)
C=C[C@@H](O/C=C\CC(C)=O)c1ccco1  162
C=C[C@@H](O/C=C\O)c1ccc(OC)cc1   147
C=C[C@@H](O/C=C\CO)Oc1ccccc1     135
CCC(=O)C(=O)Cc1ccc(OC)cc1        0

C11H11N (±2 kJ/mol):

isomer                   relative enthalpy (kJ/mol)
c1ccc2[nH]c(C3CC3)cc2c1  116
NCc1ccc2ccccc2c1         32
Cc1cccc2ccc(N)cc12       0